Computed isomers (isolated molecules, 298.15 K):

**C7H11O2P (±0.8 kJ/mol)**

isomer	ΔH relative to the lowest isomer listed (kJ/mol)
CP(C)[C@H]1[C@@H]2[C@@H](C(=O)O)[C@@H]21	0.0
CP(C)[C@@H]1[C@@H]2[C@@H](C(=O)O)[C@@H]21	1.6

**C12H20N4 (±3 kJ/mol)**

isomer	ΔH relative to the lowest isomer listed (kJ/mol)
c1nc(C[C@@H]2CCCC[C@@H]3CNC[C@H]32)n[nH]1	0.0
C1CC[C@@H](CCn2nnc3c2CCC3)NC1	84.5